## Isomers, computed (isolated molecules, 298.15 K)

### C9H16F3N3O (±1.1 kJ/mol)

{"isomer": "NC[C@H]1[C@H]2NCC[C@@H]2NC[C@@H]1OC(F)(F)F", "enthalpy_above_the_lowest_of_these_kj_per_mol": 26.2}
{"isomer": "NC[C@H]1[C@@H]2NCC[C@H]2NC[C@H]1OC(F)(F)F", "enthalpy_above_the_lowest_of_these_kj_per_mol": 12.3}
{"isomer": "NC[C@H]1[C@H]2NCC[C@H]2NC[C@H]1OC(F)(F)F", "enthalpy_above_the_lowest_of_these_kj_per_mol": 5.1}
{"isomer": "NC[C@H]1[C@H]2NCC[C@H]2NC[C@@H]1OC(F)(F)F", "enthalpy_above_the_lowest_of_these_kj_per_mol": 0.0}

### C8H13ClOS (±2 kJ/mol)

{"isomer": "C=C[C@H](COC)S/C=C\\CCl", "enthalpy_above_the_lowest_of_these_kj_per_mol": 223.5}
{"isomer": "C=C[C@H](CCl)OC/C=C\\SC", "enthalpy_above_the_lowest_of_these_kj_per_mol": 210.4}
{"isomer": "C[S@](=O)[C@@H]1C=CCC[C@H]1CCl", "enthalpy_above_the_lowest_of_these_kj_per_mol": 132.7}
{"isomer": "CC(=O)[C@H]1CC[C@H](S)C[C@@H]1Cl", "enthalpy_above_the_lowest_of_these_kj_per_mol": 0.0}

### C8H12O2 (±0.8 kJ/mol)

{"isomer": "C=C/C=C(/C)C(=O)CCO", "enthalpy_above_the_lowest_of_these_kj_per_mol": 13.3}
{"isomer": "C=C/C=C(\\C)C(=O)CCO", "enthalpy_above_the_lowest_of_these_kj_per_mol": 0.0}